Calculated geometry (isolated molecules, Å, at the energy minimum)

**CSc1ccc(C(=O)O)cc1C=O, C9H8O3S**

Rotational constants (GHz): 1.150, 0.444, 0.321

21
CSc1ccc(C(=O)O)cc1C=O
C -0.9820 -2.0038 -2.9295
S 0.3637 -0.8431 -2.6732
C 0.1238 -0.3255 -1.0100
C -0.9418 -0.7855 -0.2275
C -1.0956 -0.3497 1.0776
C -0.1933 0.5546 1.6369
C -0.4129 0.9896 3.0351
O -1.3225 0.6147 3.7321
O 0.5177 1.8634 3.4640
C 0.8676 1.0169 0.8709
C 1.0347 0.5876 -0.4429
C 2.1883 1.1215 -1.2061
O 2.9841 1.9076 -0.7439
H -0.8456 -2.3709 -3.9436
H -1.9500 -1.5148 -2.8559
H -0.9200 -2.8407 -2.2385
H -1.6585 -1.4824 -0.6312
H -1.9198 -0.7030 1.6808
H 0.2789 2.0803 4.3735
H 1.5844 1.7176 1.2735
H 2.2988 0.7656 -2.2422

**CSc1ccc(C(N)=O)c(O)c1, C8H9NO2S**

Rotational constants (GHz): 2.040, 0.444, 0.366

21
CSc1ccc(C(N)=O)c(O)c1
C 2.8145 2.3309 -1.5262
S 2.9443 0.5580 -1.2786
C 1.3987 0.1500 -0.5639
C 1.1973 -1.2094 -0.2623
C 0.0050 -1.6108 0.2940
C -1.0271 -0.7009 0.5740
C -2.3243 -1.1041 1.1459
N -2.5679 -2.4258 1.3224
O -3.1761 -0.2735 1.4771
C -0.8041 0.6578 0.2892
O -1.7114 1.6070 0.5410
C 0.4041 1.0710 -0.2848
H 2.7090 2.8547 -0.5791
H 1.9881 2.5750 -2.1893
H 3.7485 2.6285 -1.9961
H 1.9775 -1.9293 -0.4655
H -0.1142 -2.6588 0.5329
H -2.0087 -3.1259 0.8780
H -3.4973 -2.6701 1.6126
H -2.4740 1.1511 0.9658
H 0.5182 2.1247 -0.4869

**CSc1ccc(N)cc1C, C8H11NS**

Rotational constants (GHz): 2.311, 0.736, 0.610

21
CSc1ccc(N)cc1C
C -1.0618 -2.3310 -1.9497
S 0.4171 -1.3258 -2.2170
C 0.4995 -0.4833 -0.6625
C 1.3098 -0.9999 0.3478
C 1.4164 -0.3718 1.5795
C 0.7048 0.8024 1.8219
N 0.7484 1.4165 3.0729
C -0.1032 1.3222 0.8081
C -0.2157 0.7036 -0.4325
C -1.0863 1.3165 -1.4918
H -1.2197 -2.9089 -2.8578
H -0.9138 -3.0072 -1.1115
H -1.9319 -1.7038 -1.7688
H 1.8639 -1.9085 0.1568
H 2.0464 -0.7919 2.3528
H 1.5824 1.2249 3.6016
H 0.5354 2.3996 3.0628
H -0.6595 2.2335 0.9944
H -0.5059 1.5534 -2.3820
H -1.5518 2.2279 -1.1222
H -1.8744 0.6315 -1.8028

**CSc1ccc([N+](=O)[O-])c(CO)c1, C8H9NO3S**

Rotational constants (GHz): 1.357, 0.411, 0.324

22
CSc1ccc([N+](=O)[O-])c(CO)c1
C -2.5617 -1.3450 -2.8146
S -2.7040 -1.0643 -1.0472
C -1.1021 -0.5153 -0.6088
C -0.0444 -0.3673 -1.5059
C 1.1883 0.0669 -1.0443
C 1.3587 0.3733 0.2968
N 2.6848 0.8464 0.6899
O 3.6325 0.5369 -0.0140
O 2.7803 1.5427 1.6982
C 0.3215 0.2366 1.2294
C 0.4394 0.5288 2.7083
O 0.3292 1.9048 3.0011
C -0.8963 -0.2183 0.7434
H -1.8185 -2.1074 -3.0350
H -3.5388 -1.7020 -3.1297
H -2.3336 -0.4231 -3.3440
H -0.1648 -0.5870 -2.5549
H 2.0248 0.1758 -1.7169
H 1.3666 0.1120 3.1049
H -0.3926 0.0435 3.2141
H 1.1449 2.3064 2.6876
H -1.7142 -0.3442 1.4417